Bond dissociation enthalpy by substituent (computed, gas phase, 298.15 K, machine-learned potential, ±0.5 kcal/mol)

substituent: molecule; product; bond dissociation enthalpy (kcal/mol)
- tert-butyl: CC(C=[N+]=[N-])CCC(C)(C)C; C[CH]C=[N+]=[N-] + [CH2]CC(C)(C)C; 62.1
- chloro: CC(C=[N+]=[N-])CCCl; C[CH]C=[N+]=[N-] + [CH2]CCl; 62.6
- trifluoromethyl: CC(C=[N+]=[N-])CCC(F)(F)F; C[CH]C=[N+]=[N-] + [CH2]CC(F)(F)F; 63.1
- fluoro: CC(C=[N+]=[N-])CCF; C[CH]C=[N+]=[N-] + [CH2]CF; 63.5
- nitro: CC(C=[N+]=[N-])CC[N+](=O)[O-]; C[CH]C=[N+]=[N-] + [CH2]C[N+](=O)[O-]; 64.1